## Conformers, calculated (gas phase, atoms numbered as in the SMILES, hydrogens last, from a machine-learned potential, ±0.1 kcal/mol)

### CC(=O)CCC(=O)OC(=O)CCF

conformer: shape | energy above the lowest (kcal/mol)
1: C1-C2-C4-C5 178°; C2-C4-C5-C6 -61°; C4-C5-C6-O7 -29°; C5-C6-O8-C9 -166°; C6-O8-C9-O10 -137° | 0.00
2: C1-C2-C4-C5 177°; C2-C4-C5-C6 55°; C4-C5-C6-O7 -149°; C5-C6-O8-C9 -166°; C6-O8-C9-O10 -143° | 0.23
3: C1-C2-C4-C5 175°; C2-C4-C5-C6 -60°; C4-C5-C6-O7 -29°; C5-C6-O8-C9 -169°; C6-O8-C9-O10 -127° | 0.32
4: C1-C2-C4-C5 -174°; C2-C4-C5-C6 65°; C4-C5-C6-O7 25°; C5-C6-O8-C9 -39°; C6-O8-C9-O10 -12° | 0.97
5: C1-C2-C4-C5 -175°; C2-C4-C5-C6 66°; C4-C5-C6-O7 27°; C5-C6-O8-C9 -36°; C6-O8-C9-O10 -14° | 1.18

### CC(=O)CCC(=O)OC(=O)CCO

1: C1-C2-C4-C5 178°; C2-C4-C5-C6 62°; C4-C5-C6-O7 32°; C5-C6-O8-C9 161°; C6-O8-C9-O10 148°; hydrogen bond O13-H···O10 2.17 Å | 0.00
2: C1-C2-C4-C5 -163°; C2-C4-C5-C6 66°; C4-C5-C6-O7 12°; C5-C6-O8-C9 -155°; C6-O8-C9-O10 32°; hydrogen bond O13-H···O10 2.22 Å | 0.60
3: C1-C2-C4-C5 -180°; C2-C4-C5-C6 -61°; C4-C5-C6-O7 -30°; C5-C6-O8-C9 -169°; C6-O8-C9-O10 -130° | 2.38
4: C1-C2-C4-C5 152°; C2-C4-C5-C6 -84°; C4-C5-C6-O7 -25°; C5-C6-O8-C9 -170°; C6-O8-C9-O10 -128°; hydrogen bond O13-H···O3 2.19 Å | 2.39